# Geometry and vibrations, computed (gas phase, Å, at the energy minimum)

## CO[C@H]1CC[C@H](C)N[C@@H](Cl)S1, C7H14ClNOS

25
CO[C@H]1CC[C@H](C)N[C@@H](Cl)S1 C7H14ClNOS
C -1.85 2.45 -2.10
O -0.69 1.65 -2.22
C -0.46 0.83 -1.11
C 0.54 -0.23 -1.52
C 0.67 -1.41 -0.56
C 0.92 -1.06 0.91
C 1.24 -2.31 1.71
N -0.28 -0.42 1.47
C -0.26 0.96 1.70
Cl 0.94 1.51 3.02
S 0.21 1.91 0.24
H -2.74 1.82 -2.02
H -1.80 3.11 -1.23
H -1.91 3.05 -3.00
H -1.40 0.39 -0.74
H 1.50 0.26 -1.66
H 0.22 -0.60 -2.49
H 1.49 -2.04 -0.91
H -0.24 -2.02 -0.60
H 1.76 -0.36 0.98
H 2.11 -2.81 1.31
H 1.45 -2.05 2.75
H 0.40 -3.01 1.69
H -0.63 -0.91 2.28
H -1.21 1.28 2.11

Frequencies (harmonic, cm-1): 69, 82, 113, 120, 167, 194, 227, 244, 260, 267, 295, 315, 383, 402, 462, 486, 536, 561, 645, 649, 710, 746, 855, 873, 934, 967, 1002, 1023, 1069, 1114, 1130, 1159, 1170, 1183, 1188, 1219, 1226, 1251, 1272, 1305, 1323, 1340, 1354, 1383, 1403, 1407, 1415, 1476, 1479, 1490, 1498, 1500, 1505, 1512, 1520, 3013, 3024, 3030, 3030, 3042, 3045, 3074, 3082, 3095, 3108, 3128, 3131, 3152, 3555
Zero-point energy: 556 kJ/mol
Entropy at 298.15 K (vibrations below 60 cm^-1 counted as 60): 456.5 J/(mol K)
Rotational constants (GHz): 1.105, 0.645, 0.448

## CO[C@H]1[C@H](/C=N/O)N[C@](C=O)(NC(=O)c2cnns2)CC[C@@H]1OC, C13H19N5O5S

43
CO[C@H]1[C@H](/C=N/O)N[C@](C=O)(NC(=O)c2cnns2)CC[C@@H]1OC C13H19N5O5S
C -2.55 2.66 2.76
O -1.65 2.31 1.73
C -1.93 1.07 1.11
C -1.40 1.21 -0.32
C -1.80 0.06 -1.20
N -1.08 -0.31 -2.17
O -1.71 -1.35 -2.88
N -0.02 1.63 -0.45
C 1.10 0.77 -0.16
C 2.19 1.63 0.49
O 1.99 2.74 0.91
N 1.64 0.31 -1.46
C 2.68 -0.52 -1.63
O 3.50 -0.81 -0.77
C 2.82 -1.09 -3.00
C 3.87 -1.87 -3.41
N 3.78 -2.30 -4.70
N 2.72 -1.92 -5.31
S 1.75 -0.96 -4.31
C 0.84 -0.44 0.74
C 0.14 -0.09 2.05
C -1.38 -0.08 1.94
O -1.90 -1.26 1.34
C -1.67 -2.43 2.09
H -3.57 2.71 2.38
H -2.52 1.96 3.59
H -2.26 3.64 3.12
H -3.02 0.93 1.04
H -1.97 2.07 -0.71
H -2.76 -0.41 -1.01
H -1.07 -1.56 -3.57
H 0.12 2.52 0.02
H 3.17 1.14 0.56
H 0.92 0.35 -2.17
H 4.72 -2.13 -2.81
H 1.80 -0.91 0.94
H 0.24 -1.16 0.18
H 0.45 0.90 2.42
H 0.43 -0.80 2.82
H -1.79 0.01 2.95
H -0.61 -2.71 2.08
H -1.99 -2.30 3.13
H -2.25 -3.22 1.63

Frequencies (harmonic, cm-1): 23, 31, 37, 52, 58, 68, 79, 90, 96, 112, 128, 159, 167, 180, 182, 186, 203, 216, 228, 259, 274, 288, 299, 313, 334, 341, 359, 390, 399, 401, 428, 454, 489, 497, 515, 535, 564, 582, 622, 637, 640, 664, 714, 746, 760, 794, 829, 850, 865, 881, 897, 904, 936, 937, 971, 979, 998, 1010, 1037, 1048, 1084, 1110, 1116, 1118, 1149, 1150, 1158, 1170, 1182, 1185, 1186, 1226, 1233, 1247, 1263, 1269, 1279, 1297, 1304, 1311, 1341, 1348, 1350, 1369, 1390, 1398, 1402, 1421, 1430, 1448, 1479, 1483, 1490, 1502, 1505, 1508, 1511, 1516, 1521, 1544, 1572, 1710, 1720, 1778, 2980, 2990, 3004, 3004, 3010, 3028, 3050, 3058, 3069, 3070, 3092, 3107, 3144, 3146, 3146, 3259, 3522, 3528, 3814
Zero-point energy: 888 kJ/mol
Entropy at 298.15 K (vibrations below 60 cm^-1 counted as 60): 690.3 J/(mol K)
Rotational constants (GHz): 0.398, 0.140, 0.127